Effects of one substituent (computed, isolated molecules, 298.15 K, ±0.6 kcal/mol)

Bond dissociation enthalpy

{"substituent": "4-aminophenyl", "molecule": "Nc1ccc(-c2ccc(-c3cccs3)cc2)cc1", "product": "Nc1ccc(-c2c[c]c(-c3cccs3)cc2)cc1 + [H]", "bond_dissociation_enthalpy_kcal_per_mol": 112.4}
{"substituent": "methoxy", "molecule": "2-(4-methoxyphenyl)thiophene, COc1ccc(-c2cccs2)cc1", "product": "COc1c[c]c(-c2cccs2)cc1 + [H]", "bond_dissociation_enthalpy_kcal_per_mol": 112.5}
{"substituent": "amino", "molecule": "2-(4-aminophenyl)thiophene, Nc1ccc(-c2cccs2)cc1", "product": "Nc1c[c]c(-c2cccs2)cc1 + [H]", "bond_dissociation_enthalpy_kcal_per_mol": 112.5}
{"substituent": "chloro", "molecule": "2-(4-chlorophenyl)thiophene, Clc1ccc(-c2cccs2)cc1", "product": "Clc1c[c]c(-c2cccs2)cc1 + [H]", "bond_dissociation_enthalpy_kcal_per_mol": 112.6}
{"substituent": "methoxymethyl", "molecule": "COCc1ccc(-c2cccs2)cc1", "product": "COCc1c[c]c(-c2cccs2)cc1 + [H]", "bond_dissociation_enthalpy_kcal_per_mol": 112.6}
{"substituent": "nitro", "molecule": "2-(4-nitrophenyl)thiophene, O=[N+]([O-])c1ccc(-c2cccs2)cc1", "product": "O=[N+]([O-])c1c[c]c(-c2cccs2)cc1 + [H]", "bond_dissociation_enthalpy_kcal_per_mol": 113.0}

Deprotonation enthalpy

{"substituent": "nitro", "molecule": "CC(CCc1ccccc1)C[N+](=O)[O-]", "product": "CC([CH-][N+](=O)[O-])CCc1ccccc1", "deprotonation_enthalpy_kcal_per_mol": 350.9}
{"substituent": "formyl", "molecule": "CC(CC=O)CCc1ccccc1", "product": "CC([CH-]C=O)CCc1ccccc1", "deprotonation_enthalpy_kcal_per_mol": 357.1}
{"substituent": "acetyl", "molecule": "CC(=O)CC(C)CCc1ccccc1", "product": "CC(=O)[CH-]C(C)CCc1ccccc1", "deprotonation_enthalpy_kcal_per_mol": 360.3}
{"substituent": "carboxy", "molecule": "CC(CCc1ccccc1)CC(=O)O", "product": "CC([CH-]C(=O)O)CCc1ccccc1", "deprotonation_enthalpy_kcal_per_mol": 362.9}
{"substituent": "methylsulfonyl", "molecule": "CC(CCc1ccccc1)CS(C)(=O)=O", "product": "CC([CH-]S(C)(=O)=O)CCc1ccccc1", "deprotonation_enthalpy_kcal_per_mol": 364.3}
{"substituent": "methoxycarbonyl", "molecule": "COC(=O)CC(C)CCc1ccccc1", "product": "COC(=O)[CH-]C(C)CCc1ccccc1", "deprotonation_enthalpy_kcal_per_mol": 366.5}
{"substituent": "carbamoyl", "molecule": "CC(CCc1ccccc1)CC(N)=O", "product": "CC([CH-]C(N)=O)CCc1ccccc1", "deprotonation_enthalpy_kcal_per_mol": 368.9}
{"substituent": "cyano", "molecule": "CC(CC#N)CCc1ccccc1", "product": "CC([CH-]C#N)CCc1ccccc1", "deprotonation_enthalpy_kcal_per_mol": 369.5}